**Conformers of C#C[C@H]1CC[C@H](C(C)C)[C@H]([Si](C)(C)C)[C@@H]2CC[C@@]2(NO)C1 (calculated, gas phase, atoms numbered as in the SMILES, hydrogens last, ±0.004 eV)**

{"conformer": "1", "shape": "C5-C6-C7-C8 59°; C6-C10-Si11-C12 80°; C17-C18-N19-O20 60°; C18-N19-O20-H52 124°", "energy_above_the_lowest_ev": 0.000}
{"conformer": "2", "shape": "C5-C6-C7-C8 60°; C6-C10-Si11-C12 78°; C17-C18-N19-O20 78°; C18-N19-O20-H52 -125°", "energy_above_the_lowest_ev": 0.026}
{"conformer": "3", "shape": "C5-C6-C7-C8 177°; C6-C10-Si11-C12 78°; C17-C18-N19-O20 77°; C18-N19-O20-H52 -123°", "energy_above_the_lowest_ev": 0.134}
{"conformer": "4", "shape": "C5-C6-C7-C8 59°; C6-C10-Si11-C12 -165°; C17-C18-N19-O20 71°; C18-N19-O20-H52 55°", "energy_above_the_lowest_ev": 0.161}